Bond dissociation enthalpies of NCC=CCON=O (calculated, isolated molecules, 298.15 K, ±0.5 kcal/mol)

bond: radicals formed | bond dissociation enthalpy (kcal/mol)
- N-O: NCC=CC[O] + [N]=O | 41.7
- C-O: [CH2]C=CCN + [O]N=O | 44.8
- C-N: amino radical ([NH2]) + [CH2]C=CCON=O | 71.1
- C-H: N[CH]C=CCON=O + hydrogen atom ([H]) | 77.8
- C-H: NCC=C[CH]ON=O + hydrogen atom ([H]) | 82.6
- C-C: [CH2]N + [CH]=CCON=O | 94.4
- C-C: [CH]=CCN + [CH2]ON=O | 98.7
- N-H: [NH]CC=CCON=O + hydrogen atom ([H]) | 100.3
- C-H: NC[C]=CCON=O + hydrogen atom ([H]) | 108.5
- C-H: NCC=[C]CON=O + hydrogen atom ([H]) | 109.9